Computed conformers of O=C(OCS)c1cccc(F)c1 (gas phase, atoms numbered as in the SMILES, hydrogens last, ±0.1 kcal/mol):

conformer: shape | relative energy (kcal/mol)
1: O1-C2-O3-C4 1°; C2-O3-C4-S5 78°; O3-C4-S5-H15 -80°; O1-C2-C6-C7 2° | 0.00
2: O1-C2-O3-C4 -3°; C2-O3-C4-S5 -79°; O3-C4-S5-H15 -78°; O1-C2-C6-C7 179° | 1.11
3: O1-C2-O3-C4 0°; C2-O3-C4-S5 -175°; O3-C4-S5-H15 -75°; O1-C2-C6-C7 179° | 2.12
4: O1-C2-O3-C4 0°; C2-O3-C4-S5 -171°; O3-C4-S5-H15 -74°; O1-C2-C6-C7 1° | 2.12
5: O1-C2-O3-C4 0°; C2-O3-C4-S5 -179°; O3-C4-S5-H15 -180°; O1-C2-C6-C7 180° | 4.83